Heats of reaction, computed (isolated molecules, 298.15 K, ±0.017 to 0.04 eV)

| reaction | type | reaction enthalpy (eV) | Gibbs energy of reaction (eV) |
| --- | --- | --- | --- |
| CC(C)(C)c1cccc(S(=O)(=O)NCS)c1 + methane (C) → ethane (CC) + CC(C)c1cccc(S(=O)(=O)NCS)c1 | exchange of groups with methane | 0.178 | 0.104 |
| CC(C)(C)c1cccc(S(=O)(=O)NCS)c1 + chlorine (ClCl) → CC(C)(C)c1cccc(S(=O)(=O)NC(S)Cl)c1 + hydrogen chloride (Cl) | chlorination of a saturated carbon | -1.238 | -1.190 |
| CC(C)(C)c1cccc(S(=O)(=O)NCS)c1 + nitric acid (O[N+](=O)[O-]) → CC(C)(C)c1cc([N+](=O)[O-])cc(S(=O)(=O)NCS)c1 + water (O) | nitration of the aromatic ring with nitric acid | -1.248 | -1.181 |
| CC(C)(C)c1cccc(S(=O)(=O)NCS)c1 + chlorine (ClCl) → CC(C)(CCl)c1cccc(S(=O)(=O)NCS)c1 + hydrogen chloride (Cl) | chlorination of a saturated carbon | -1.233 | -1.197 |
| CP(C)C(Br)Cc1ccncc1 + nitric acid (O[N+](=O)[O-]) → CP(C)C(Br)Cc1ccncc1[N+](=O)[O-] + water (O) | nitration of the aromatic ring with nitric acid | -1.162 | -1.075 |
| CP(C)C(Br)Cc1ccncc1 + nitric acid (O[N+](=O)[O-]) → CP(C)C(Br)Cc1ccnc([N+](=O)[O-])c1 + water (O) | nitration of the aromatic ring with nitric acid | -1.261 | -1.187 |
| CP(C)C(Br)Cc1ccncc1 + chlorine (ClCl) → CP(CCl)C(Br)Cc1ccncc1 + hydrogen chloride (Cl) | chlorination of a saturated carbon | -1.132 | -1.080 |
| CP(C)C(Br)Cc1ccncc1 + chlorine (ClCl) → CP(C)C(Cl)(Br)Cc1ccncc1 + hydrogen chloride (Cl) | chlorination of a saturated carbon | -1.123 | -1.062 |
| C=COCC + 1,3-butadiene (C=CC=C) → CCOC1CC=CCC1 | Diels-Alder reaction with 1,3-butadiene | -1.592 | -0.984 |
| C=COCC + hydrogen ([H][H]) → diethyl ether (CCOCC) | hydrogenation of the C=C bond | -1.149 | -0.783 |
| C=COCC + bromine (BrBr) → CCOC(Br)CBr | addition of bromine to the C=C bond | -1.222 | -0.768 |
| C=COCC + methane (C) → methyl vinyl ether (C=COC) + ethane (CC) | exchange of groups with methane | 0.248 | 0.217 |